**Computed conformers of CC(=O)ONc1nccnn1 (isolated molecules, atoms numbered as in the SMILES, hydrogens last, ±0.4 kJ/mol)**

conformer  shape                                                  ΔE (kJ/mol)
1          C1-C2-O4-N5 172°; C2-O4-N5-C6 -69°; O4-N5-C6-N7 165°   0.0
2          C1-C2-O4-N5 -175°; C2-O4-N5-C6 71°; O4-N5-C6-N7 -164°  1.4
3          C1-C2-O4-N5 175°; C2-O4-N5-C6 -68°; O4-N5-C6-N7 -22°   1.5
4          C1-C2-O4-N5 179°; C2-O4-N5-C6 -69°; O4-N5-C6-N7 -22°   2.6

17
CC(=O)ONc1nccnn1 conformer 1, 0.0 kJ/mol
C -0.4276 -1.8984 2.5307
C 0.1145 -0.6865 1.8485
O -0.2394 0.4490 1.9841
O 1.1216 -1.0515 0.9890
N 1.5689 0.0018 0.1822
C 0.6390 0.4117 -0.7716
N 0.9184 1.6028 -1.3191
C 0.0871 1.9594 -2.2758
C -0.9748 1.1316 -2.6502
N -1.1884 -0.0289 -2.0501
N -0.3608 -0.4069 -1.0763
H -1.0878 -2.4071 1.8298
H -0.9883 -1.5965 3.4078
H 0.3748 -2.5810 2.7957
H 1.8547 0.7829 0.7614
H 0.2558 2.9151 -2.7542
H -1.6677 1.4026 -3.4320

17
CC(=O)ONc1nccnn1 conformer 2, 1.4 kJ/mol
C 0.3573 2.9903 1.1399
C -0.3903 1.8659 0.4996
O -0.7272 1.7872 -0.6470
O -0.6743 0.8925 1.4231
N -1.2814 -0.2388 0.8609
C -0.4183 -1.0045 0.0778
N -1.0477 -1.8725 -0.7265
C -0.2364 -2.6560 -1.4061
C 1.1498 -2.5507 -1.2642
N 1.6934 -1.6537 -0.4562
N 0.8902 -0.8491 0.2389
H 1.3027 3.1038 0.6153
H 0.5391 2.7986 2.1915
H -0.2134 3.9072 1.0159
H -2.0947 0.0395 0.3236
H -0.6833 -3.3760 -2.0789
H 1.8344 -3.1838 -1.8077

17
CC(=O)ONc1nccnn1 conformer 3, 1.5 kJ/mol
C -2.8775 -1.0287 -0.5154
C -1.4198 -0.9634 -0.8373
O -0.5985 -1.8164 -0.6642
O -1.1166 0.2639 -1.3720
N 0.2542 0.4539 -1.5929
C 1.0093 0.5470 -0.4257
N 0.4055 0.8899 0.7101
C 1.2392 1.0456 1.7279
C 2.6081 0.8608 1.5736
N 3.1285 0.4990 0.4027
N 2.3132 0.3312 -0.6233
H -3.0193 -0.6104 0.4801
H -3.4569 -0.4397 -1.2196
H -3.1974 -2.0647 -0.5163
H 0.6133 -0.2751 -2.1978
H 0.8098 1.3184 2.6827
H 3.3050 0.9886 2.3874

17
CC(=O)ONc1nccnn1 conformer 4, 2.6 kJ/mol
C -2.4267 0.4098 1.9328
C -1.2573 0.8591 1.1159
O -1.2896 1.5016 0.1064
O -0.0855 0.4565 1.7039
N 1.0569 0.8198 0.9766
C 1.2016 0.1342 -0.2285
N 0.5905 -1.0380 -0.3838
C 0.8712 -1.6336 -1.5332
C 1.7325 -1.0517 -2.4561
N 2.2985 0.1304 -2.2225
N 2.0263 0.7446 -1.0846
H -2.8263 1.2714 2.4641
H -2.1401 -0.3540 2.6472
H -3.1941 0.0389 1.2604
H 1.0652 1.8212 0.8215
H 0.4007 -2.5891 -1.7235
H 1.9762 -1.5210 -3.3967